# Reaction energies, calculated (isolated molecules, 298.15 K, ±0.5 to 1.1 kcal/mol)

reaction	heat of reaction (kcal/mol)
OB(O)N1C=CC=CC1 + water, O → OB(O)N1CC=CC(O)C1	-4.1
OB(O)N1C=CC=CC1 + hydrogen bromide, Br → OB(O)N1CC=CC(Br)C1	-10.1
CC(C)(C)c1cc(C(F)(F)F)ccc1S(N)(=O)=O + nitric acid, O[N+](=O)[O-] → CC(C)(C)c1c(S(N)(=O)=O)ccc(C(F)(F)F)c1[N+](=O)[O-] + water, O	-11.8
CC(C)(C)c1cc(C(F)(F)F)ccc1S(N)(=O)=O + chlorine, ClCl → CC(C)(C)c1cc(C(F)(F)F)c(Cl)cc1S(N)(=O)=O + hydrogen chloride, Cl	-25.6
CC(Cc1ccccc1)CN(C)C + nitric acid, O[N+](=O)[O-] → CC(Cc1cccc([N+](=O)[O-])c1)CN(C)C + water, O	-31.6
CC(Cc1ccccc1)CN(C)C + nitric acid, O[N+](=O)[O-] → CC(Cc1ccc([N+](=O)[O-])cc1)CN(C)C + water, O	-31.7
O=C(Nc1ncn[nH]1)NC1SCCOC2NCCC21 + water, O → Nc1ncn[nH]1 + O=C(O)NC1SCCOC2NCCC21	9.4
O=C(Nc1ncn[nH]1)NC1SCCOC2NCCC21 + nitric acid, O[N+](=O)[O-] → O=C(Nc1nc([N+](=O)[O-])n[nH]1)NC1SCCOC2NCCC21 + water, O	-22.3
O=C1C=CC=CC1c1ccc(Cl)cc1 + water, O → O=C1C=CC(O)CC1c1ccc(Cl)cc1	-5.5
O=C1C=CC=CC1c1ccc(Cl)cc1 + bromine, BrBr → O=C1C(c2ccc(Cl)cc2)C=CC(Br)C1Br	-20.5
O=[N+]([O-])c1ncncn1 + 3 hydrogen, [H][H] → Nc1ncncn1 + 2 water, O	-132.4
O=[N+]([O-])c1ncncn1 + chlorine, ClCl → O=[N+]([O-])c1ncnc(Cl)n1 + hydrogen chloride, Cl	-28.4
CC(=O)C(C)(C)C + hydrogen cyanide, C#N → CC(C)(C)C(C)(O)C#N	-10.9
CC(=O)C(C)(C)C + methane, C → ethane, CC + CC(=O)C(C)C	4.3
O=Cc1cccc(S(=O)(=O)NCO)c1 + methanol, CO → COC(O)c1cccc(S(=O)(=O)NCO)c1	-9.3
O=Cc1cccc(S(=O)(=O)NCO)c1 + hydrogen cyanide, C#N → N#CC(O)c1cccc(S(=O)(=O)NCO)c1	-8.9